## Bonds broken and formed (computed, gas phase, 298.15 K, bond dissociation enthalpies in kJ/mol, machine-learned potential, ±2 kJ/mol)

[N-]=[N+]=NCCc1ccccc1 + ClCl -> [N-]=[N+]=NC(Cl)Cc1ccccc1 + Cl
Broken: C-H in [N-]=[N+]=NCCc1ccccc1 384, Cl-Cl in ClCl 242
Formed: C-Cl in [N-]=[N+]=NC(Cl)Cc1ccccc1 322, H-Cl in Cl 431
ΔH = 626 - 753 = -127 kJ/mol